# Acidities of C#CCC1C=N1, computed (gas phase, 298.15 K, machine-learned potential, ±0.018 eV)

ion formed,atom,deprotonation enthalpy (eV)
[C-]#CCC1C=N1,C,16.344